Reaction thermochemistry (calculated, isolated molecules, 298.15 K, ±0.03 eV)

| reaction | type | ΔH (eV) |
| --- | --- | --- |
| O=C(O)C1CCNO1 + C → CC1CCNO1 + O=CO | exchange of groups with methane | 0.247 |
| O=C(O)C1CCSCS1 → C1CSCSC1 + O=C=O | loss of carbon dioxide | -0.328 |
| O=C(O)C1COCN1 → C1COCN1 + O=C=O | loss of carbon dioxide | -0.213 |
| O=C(O)C1CSCO1 + CN → CNC(=O)C1CSCO1 + O | condensation of the acid with methylamine | -0.441 |
| O=C(O)C1NCCCO1 + C → CC1NCCCO1 + O=CO | exchange of groups with methane | 0.128 |
| O=C(O)C1NCCS1 → C1CSCN1 + O=C=O | loss of carbon dioxide | -0.239 |
| O=C(O)Cc1ncsn1 + ClCl → O=C(O)C(Cl)c1ncsn1 + Cl | chlorination of a saturated carbon | -0.964 |
| O=C(O)Cn1cncn1 + O[N+](=O)[O-] → O=C(O)Cn1ncnc1[N+](=O)[O-] + O | nitration of the aromatic ring with nitric acid | -0.970 |
| O=C(O)Oc1nnns1 + CN → CNC(=O)Oc1nnns1 + O | condensation of the acid with methylamine | -0.572 |
| O=C(O)c1cc[nH]c1 + ClCl → O=C(O)c1c[nH]cc1Cl + Cl | chlorination of the aromatic ring | -1.058 |
| O=C(O)c1ccsn1 + O[N+](=O)[O-] → O=C(O)c1nscc1[N+](=O)[O-] + O | nitration of the aromatic ring with nitric acid | -0.789 |
| O=C(O)c1cncnn1 + C → Cc1cncnn1 + O=CO | exchange of groups with methane | 0.215 |